Geometry, computed (isolated molecules, Å, at the energy minimum):

20
C7H12S
S 0.78 0.13 2.44
H -1.29 2.44 -0.71
H 1.73 -1.96 1.72
H -1.79 0.61 1.28
C -0.37 -0.71 -1.48
H -1.18 -1.34 -1.87
H 0.39 1.26 -1.94
C 2.10 -1.08 2.23
C -0.44 -0.69 0.03
H 1.06 0.95 0.16
C -1.45 1.37 -0.81
C -1.12 0.59 0.44
H -1.01 0.84 -2.90
H 0.57 -1.13 -1.86
H 2.44 -1.35 3.23
C -0.57 0.75 -1.91
H -2.51 1.21 -1.05
H 2.93 -0.65 1.67
H -0.62 -1.61 0.57
C 0.35 0.38 0.74

Structure: CS[C@@H]1[C@H]2CCC[C@H]21

26
C12H13Cl
C -1.09 -0.47 -0.90
C -0.60 0.55 -1.90
C -0.34 -1.42 1.29
H -1.44 1.75 3.18
H 2.11 0.85 -2.77
H 0.42 1.81 -0.45
H 2.08 -1.41 -2.04
H -2.06 -0.89 -1.15
C 0.51 1.52 -1.50
H 0.22 -2.18 3.23
C -1.13 0.87 2.64
C 1.81 0.74 -1.73
H -1.28 0.84 -2.69
C -0.01 -0.85 -1.88
C -1.27 0.78 1.26
C -0.87 -0.36 0.57
H -1.69 1.61 0.72
C -0.19 -1.36 2.67
H 2.63 1.10 -1.11
H 1.59 -0.97 -0.41
H -0.03 -2.32 0.77
H 0.46 2.43 -2.09
Cl -0.42 -0.11 5.06
C 1.45 -0.73 -1.46
H -0.27 -1.57 -2.65
C -0.59 -0.20 3.34

Structure: Clc1ccc([C@H]2[C@H]3CCC[C@H]32)cc1